**Computed conformers (isolated molecules, atoms numbered as in the SMILES, hydrogens last, from a machine-learned potential, ±0.1 kcal/mol)**

CO/C(Cc1ccccc1)=N\CC1CC1

conformer: shape | relative energy (kcal/mol)
1: C1-O2-C3-C4 -10°; O2-C3-C4-C5 -72°; C3-C4-C5-C6 143°; C3-N11-C12-C13 -178°; N11-C12-C13-C14 35° | 0.00
2: C1-O2-C3-C4 14°; O2-C3-C4-C5 71°; C3-C4-C5-C6 -142°; C3-N11-C12-C13 -80°; N11-C12-C13-C14 -148° | 0.24
3: C1-O2-C3-C4 10°; O2-C3-C4-C5 72°; C3-C4-C5-C6 40°; C3-N11-C12-C13 174°; N11-C12-C13-C14 -85° | 0.59
4: C1-O2-C3-C4 9°; O2-C3-C4-C5 73°; C3-C4-C5-C6 42°; C3-N11-C12-C13 178°; N11-C12-C13-C14 -86° | 0.61
5: C1-O2-C3-C4 10°; O2-C3-C4-C5 73°; C3-C4-C5-C6 40°; C3-N11-C12-C13 102°; N11-C12-C13-C14 -86° | 0.69

O=S(=O)(CCCO)[C@@H]1C[C@H]1B(O)O

1: O1-S2-C4-C5 177°; S2-C4-C5-C6 -174°; C4-C5-C6-O7 -61°; C5-C6-O7-H20 178°; O1-S2-C8-C9 -90° | 0.00
2: O1-S2-C4-C5 -50°; S2-C4-C5-C6 174°; C4-C5-C6-O7 178°; C5-C6-O7-H20 179°; O1-S2-C8-C9 27° | 0.72
3: O1-S2-C4-C5 68°; S2-C4-C5-C6 178°; C4-C5-C6-O7 -59°; C5-C6-O7-H20 -67°; O1-S2-C8-C9 34° | 2.57
4: O1-S2-C4-C5 52°; S2-C4-C5-C6 -173°; C4-C5-C6-O7 -63°; C5-C6-O7-H20 80°; O1-S2-C8-C9 167° | 3.61
5: O1-S2-C4-C5 48°; S2-C4-C5-C6 -170°; C4-C5-C6-O7 59°; C5-C6-O7-H20 68°; O1-S2-C8-C9 40° | 4.28

COCCC(=O)C(=O)Cc1ccc(C)cc1

1: C1-O2-C3-C4 -176°; O2-C3-C4-C5 54°; C3-C4-C5-O6 -123°; C4-C5-C7-O8 26°; C5-C7-C9-C10 78° | 0.00
2: C1-O2-C3-C4 -175°; O2-C3-C4-C5 50°; C3-C4-C5-O6 -125°; C4-C5-C7-O8 25°; C5-C7-C9-C10 78° | 0.01
3: C1-O2-C3-C4 174°; O2-C3-C4-C5 -57°; C3-C4-C5-O6 -81°; C4-C5-C7-O8 27°; C5-C7-C9-C10 75° | 0.31
4: C1-O2-C3-C4 174°; O2-C3-C4-C5 -58°; C3-C4-C5-O6 -81°; C4-C5-C7-O8 27°; C5-C7-C9-C10 74° | 0.31

N#Cc1cc2cccc(O)c2[nH]1

conformer: shape; relative energy (kcal/mol)
1: C8-C9-O10-H17 1°; 0.00
2: C8-C9-O10-H17 178°; 3.97

18
N#Cc1cc2cccc(O)c2[nH]1 conformer 1, 0.00 kcal/mol
N 2.9960 1.0993 -3.5590
C 2.2718 0.9432 -2.6679
C 1.3839 0.7373 -1.5794
C 0.8831 1.6507 -0.6845
C 0.0361 0.9292 0.2102
C -0.7501 1.2890 1.3208
C -1.4602 0.2989 1.9629
C -1.4147 -1.0467 1.5354
C -0.6502 -1.4151 0.4510
O -0.5347 -2.6813 -0.0438
C 0.0723 -0.4146 -0.2038
N 0.8946 -0.5183 -1.2903
H 1.1046 2.7032 -0.6806
H -0.7946 2.3134 1.6599
H -2.0717 0.5457 2.8186
H -1.9865 -1.7976 2.0656
H -1.0795 -3.2745 0.4781
H 1.0999 -1.3619 -1.7931

18
N#Cc1cc2cccc(O)c2[nH]1 conformer 2, 3.97 kcal/mol
N -3.0684 3.3204 1.2943
C -2.3629 2.4311 1.0603
C -1.4870 1.3572 0.7547
C -1.4058 0.1105 1.3164
C -0.3532 -0.5806 0.6426
C 0.1930 -1.8675 0.7764
C 1.2341 -2.2197 -0.0555
C 1.7454 -1.3281 -1.0171
C 1.2228 -0.0614 -1.1643
O 1.7590 0.7640 -2.1120
C 0.1666 0.3069 -0.3227
N -0.5369 1.4859 -0.2400
H -2.0275 -0.2546 2.1146
H -0.1937 -2.5575 1.5115
H 1.6753 -3.2026 0.0232
H 2.5610 -1.6223 -1.6616
H 1.2945 1.6011 -2.1344
H -0.4165 2.3173 -0.7864

C=CC[C@@H](C)CC(C)(C)C

conformer: shape | relative energy (kcal/mol)
1: C1-C2-C3-C4 120°; C2-C3-C4-C5 169°; C3-C4-C6-C7 139°; C4-C6-C7-C8 -66° | 0.00
2: C1-C2-C3-C4 -120°; C2-C3-C4-C5 61°; C3-C4-C6-C7 141°; C4-C6-C7-C8 55° | 0.52
3: C1-C2-C3-C4 114°; C2-C3-C4-C5 67°; C3-C4-C6-C7 98°; C4-C6-C7-C8 -175° | 0.79
4: C1-C2-C3-C4 119°; C2-C3-C4-C5 -64°; C3-C4-C6-C7 141°; C4-C6-C7-C8 -67° | 0.95
5: C1-C2-C3-C4 122°; C2-C3-C4-C5 170°; C3-C4-C6-C7 174°; C4-C6-C7-C8 -42° | 1.13

C=C=CCc1ccc(OC)cc1

1: C2-C3-C4-C5 120°; C3-C4-C5-C6 -61°; C7-C8-O9-C10 180° | 0.00
2: C2-C3-C4-C5 118°; C3-C4-C5-C6 -70°; C7-C8-O9-C10 180° | 0.04
3: C2-C3-C4-C5 120°; C3-C4-C5-C6 98°; C7-C8-O9-C10 -179° | 0.21
4: C2-C3-C4-C5 121°; C3-C4-C5-C6 -95°; C7-C8-O9-C10 0° | 0.33